Computed forces (±0.009 eV/Å), one bond to hydrogen stretched or pressed. Atoms in the order of the SMILES, hydrogens last

molecule,bond,relaxed length (Å),length (Å),"force on H, away from its neighbour (eV/Å)",energy above the relaxed shape (eV)
Cc1ccc(C(O)(O)CN)cc1,C9–H20,1.088,0.957,6.451,0.371
CP(C)[C@](O)(C#N)Cc1ccc(Cl)cc1,C14–H27,1.080,0.949,6.743,0.385